Geometry (calculated, gas phase, Å, at the energy minimum)

22
C7H10ClNO3
O -1.224 -2.067 -0.117
C -0.586 2.231 0.101
C 0.086 -0.125 -0.323
H 2.049 0.094 0.504
H -0.411 -0.073 -1.294
C -0.635 0.816 0.640
H -2.421 -3.681 0.044
H -1.202 2.317 -0.799
N 0.789 2.619 -0.203
H -1.332 -3.439 1.439
H 2.067 -0.252 -1.213
C -0.021 -1.548 0.170
H -1.678 0.526 0.761
H -0.968 2.935 0.837
O 2.697 2.173 -1.365
Cl 0.931 4.253 -0.656
H -0.683 -4.071 -0.082
C -1.421 -3.406 0.357
C 1.736 1.769 -0.754
H -0.151 0.770 1.618
O 0.837 -2.142 0.772
C 1.540 0.300 -0.439
SMILES: COC(=O)[C@H]1CCN(Cl)C(=O)C1

24
C7H12N2O3
H 1.987 -0.481 3.781
C -0.250 -0.147 0.474
C 0.956 -0.379 -0.437
C 0.624 -0.331 -1.913
C 0.211 -0.024 1.905
N -0.836 0.359 -3.645
N -0.442 0.425 -2.288
H 0.368 -0.837 4.402
C -0.989 1.093 0.011
H -2.315 0.149 -1.410
O 0.639 -1.205 2.376
O 0.223 0.995 2.546
H -1.896 1.808 -1.809
H 1.453 -2.178 3.941
H -0.394 -0.479 -4.013
H 1.703 0.399 -0.257
H -1.828 1.316 0.668
C -1.501 0.880 -1.399
H -0.380 1.128 -4.125
H -0.314 1.949 0.048
H 1.430 -1.338 -0.249
C 1.144 -1.164 3.716
O 1.313 -0.918 -2.736
H -0.907 -1.019 0.414
SMILES: COC(=O)[C@H]1CCN(N)C(=O)C1

29
C9H14N2O4
N -0.000 -0.566 -2.137
C -1.482 -0.165 1.687
H -1.005 1.366 -0.666
H -2.294 0.568 -1.573
H 1.948 1.856 1.260
H -2.044 -0.236 2.620
H -3.196 -0.446 0.435
H 0.003 -1.412 -2.685
C 1.864 1.317 2.199
C -1.623 0.469 -0.721
O 0.643 -2.324 -0.310
H -2.871 1.249 0.817
H -1.743 -2.255 1.288
C -0.252 -1.549 -0.032
C -0.411 0.891 1.917
C -0.924 -1.533 1.320
H -0.190 -1.894 2.034
H 1.674 2.010 3.015
H 2.757 0.732 2.385
O 1.484 0.784 -1.069
N -0.755 -0.680 -0.977
C 1.230 0.066 -2.010
O -0.640 2.075 1.927
H 2.841 -1.002 -2.854
C 2.175 -0.193 -3.150
O 0.798 0.361 2.102
H 2.768 0.698 -3.330
H 1.653 -0.483 -4.059
C -2.408 0.297 0.566
SMILES: COC(=O)[C@H]1CCN(NC(C)=O)C(=O)C1